Tautomeric equilibria (computed, isolated molecules, 298.15 K, ±0.02 eV)

tautomer A,tautomer B,ΔH (A to B) (eV),ΔG (A to B) (eV),B at equilibrium (%)
N#Cc1ncc2cc[nH]cc1-2,N#Cc1[nH]cc2ccncc12,-0.272,-0.274,>99
N#Cc1nc[nH]c1NO,N#Cc1[nH]cnc1NO,-0.076,-0.067,93